Conformers of CS[C@H]1C[C@H]1OC[C@H]1CCS[C@H]1S(C)(=O)=O (computed, gas phase, atoms numbered as in the SMILES, hydrogens last, from a machine-learned potential, ±0.1 kcal/mol):

| conformer | shape | relative energy (kcal/mol) |
| --- | --- | --- |
| 1 | C1-S2-C3-C4 -143°; C4-C5-O6-C7 -76°; C5-O6-C7-C8 172°; O6-C7-C8-C9 171°; S11-C12-S13-C14 -61° | 0.00 |
| 2 | C1-S2-C3-C4 -168°; C4-C5-O6-C7 151°; C5-O6-C7-C8 157°; O6-C7-C8-C9 173°; S11-C12-S13-C14 -51° | 0.61 |
| 3 | C1-S2-C3-C4 70°; C4-C5-O6-C7 156°; C5-O6-C7-C8 -172°; O6-C7-C8-C9 70°; S11-C12-S13-C14 -51° | 0.76 |
| 4 | C1-S2-C3-C4 -142°; C4-C5-O6-C7 -80°; C5-O6-C7-C8 -165°; O6-C7-C8-C9 -44°; S11-C12-S13-C14 -56° | 1.27 |
| 5 | C1-S2-C3-C4 80°; C4-C5-O6-C7 -82°; C5-O6-C7-C8 179°; O6-C7-C8-C9 65°; S11-C12-S13-C14 -51° | 1.68 |